Calculated conformers (gas phase, atoms numbered as in the SMILES, hydrogens last, machine-learned potential, ±0.1 kcal/mol)

N#CC[C@H](O)CO

{"conformer": "1", "shape": "C2-C3-C4-O5 -56°; C3-C4-O5-H11 58°; C3-C4-C6-O7 60°; C4-C6-O7-H14 57°", "energy_above_the_lowest_kcal_per_mol": 0.00}
{"conformer": "2", "shape": "C2-C3-C4-O5 -174°; C3-C4-O5-H11 -81°; C3-C4-C6-O7 64°; C4-C6-O7-H14 175°; hydrogen bond O5-H···O7 2.21 Å", "energy_above_the_lowest_kcal_per_mol": 0.38}
{"conformer": "3", "shape": "C2-C3-C4-O5 -60°; C3-C4-O5-H11 71°; C3-C4-C6-O7 -179°; C4-C6-O7-H14 -52°", "energy_above_the_lowest_kcal_per_mol": 0.58}
{"conformer": "4", "shape": "C2-C3-C4-O5 -177°; C3-C4-O5-H11 -168°; C3-C4-C6-O7 176°; C4-C6-O7-H14 -174°; hydrogen bond O5-H···O7 2.22 Å", "energy_above_the_lowest_kcal_per_mol": 0.62}
{"conformer": "5", "shape": "C2-C3-C4-O5 58°; C3-C4-O5-H11 -57°; C3-C4-C6-O7 -177°; C4-C6-O7-H14 -47°", "energy_above_the_lowest_kcal_per_mol": 1.35}

OB(O)/C=C/OCc1ccncc1

{"conformer": "1", "shape": "H14-O1-B2-O3 0°; O1-B2-O3-H15 -179°; O1-B2-C4-C5 1°; C4-C5-O6-C7 3°; C5-O6-C7-C8 -75°", "energy_above_the_lowest_kcal_per_mol": 0.00}
{"conformer": "2", "shape": "H14-O1-B2-O3 1°; O1-B2-O3-H15 180°; O1-B2-C4-C5 0°; C4-C5-O6-C7 -178°; C5-O6-C7-C8 75°", "energy_above_the_lowest_kcal_per_mol": 1.42}
{"conformer": "3", "shape": "H14-O1-B2-O3 0°; O1-B2-O3-H15 -179°; O1-B2-C4-C5 -177°; C4-C5-O6-C7 0°; C5-O6-C7-C8 -179°", "energy_above_the_lowest_kcal_per_mol": 1.72}
{"conformer": "4", "shape": "H14-O1-B2-O3 0°; O1-B2-O3-H15 0°; O1-B2-C4-C5 1°; C4-C5-O6-C7 3°; C5-O6-C7-C8 -75°", "energy_above_the_lowest_kcal_per_mol": 2.54}

CS[C@H](C)CC#N

{"conformer": "1", "shape": "C1-S2-C3-C4 -167°; S2-C3-C5-C6 -176°", "energy_above_the_lowest_kcal_per_mol": 0.00}
{"conformer": "2", "shape": "C1-S2-C3-C4 -68°; S2-C3-C5-C6 -177°", "energy_above_the_lowest_kcal_per_mol": 0.43}
{"conformer": "3", "shape": "C1-S2-C3-C4 57°; S2-C3-C5-C6 -172°", "energy_above_the_lowest_kcal_per_mol": 0.76}
{"conformer": "4", "shape": "C1-S2-C3-C4 44°; S2-C3-C5-C6 71°", "energy_above_the_lowest_kcal_per_mol": 0.91}
{"conformer": "5", "shape": "C1-S2-C3-C4 -169°; S2-C3-C5-C6 64°", "energy_above_the_lowest_kcal_per_mol": 0.93}

O/C=C/C=N/c1cccs1

{"conformer": "1", "shape": "H11-O1-C2-C3 -180°; C2-C3-C4-N5 -180°; C4-N5-C6-C7 180°", "energy_above_the_lowest_kcal_per_mol": 0.00}
{"conformer": "2", "shape": "H11-O1-C2-C3 0°; C2-C3-C4-N5 -180°; C4-N5-C6-C7 35°", "energy_above_the_lowest_kcal_per_mol": 0.26}
{"conformer": "3", "shape": "H11-O1-C2-C3 0°; C2-C3-C4-N5 0°; C4-N5-C6-C7 -179°", "energy_above_the_lowest_kcal_per_mol": 1.21}